**Deprotonation enthalpies of CS(=O)CC(CO)c1ccc(C(F)(F)F)cc1 (computed, gas phase, 298.15 K, ±3 kJ/mol)**

| ion formed | atom | deprotonation enthalpy (kJ/mol) |
| --- | --- | --- |
| CS(=O)CC(C[O-])c1ccc(C(F)(F)F)cc1 | O | 1478.3 |
| CS(=O)[CH-]C(CO)c1ccc(C(F)(F)F)cc1 | C | 1501.9 |
| [CH2-]S(=O)CC(CO)c1ccc(C(F)(F)F)cc1 | C | 1510.9 |